## Isomers, computed (isolated molecules, 298.15 K)

### C10H16O4 (±0.2 kcal/mol)

isomer: ΔH relative to the lowest isomer listed (kcal/mol)
COC(=O)C(=O)/C=C/[C@@H](O)C(C)(C)C: 0.0
COC(=O)C(=O)/C=C\[C@@H](O)C(C)(C)C: 0.9

### C13H24N4O3S (±0.9 kcal/mol)

CC(=O)N[C@@H]1CCC[C@@H](S(N)(=O)=O)[C@H](N[C@@H]2C[C@H]3C[C@H]32)N1: 0.0
C=C(OCC)[C@@]1(SC(C)=O)NCC[C@](NC)(NN)[C@H]1C=O: 22.0

### C12H14O2Si (±0.7 kcal/mol)

C[Si](C)(C)c1cc(=O)c2ccccc2o1: 0.0
COc1ccc(C[SiH2]c2ccco2)cc1: 44.5